Conformers of CCC(=O)Nc1cccc(C)c1 (calculated, gas phase, atoms numbered as in the SMILES, hydrogens last, from a machine-learned potential, ±0.1 kcal/mol)

| conformer | shape | energy above the lowest (kcal/mol) |
| --- | --- | --- |
| 1 | C1-C2-C3-O4 1°; C2-C3-N5-C6 180°; C3-N5-C6-C7 -180° | 0.00 |
| 2 | C1-C2-C3-O4 -21°; C2-C3-N5-C6 176°; C3-N5-C6-C7 -1° | 0.13 |
| 3 | C1-C2-C3-O4 0°; C2-C3-N5-C6 -180°; C3-N5-C6-C7 0° | 0.13 |
| 4 | C1-C2-C3-O4 0°; C2-C3-N5-C6 0°; C3-N5-C6-C7 -1° | 3.66 |
| 5 | C1-C2-C3-O4 1°; C2-C3-N5-C6 -1°; C3-N5-C6-C7 179° | 3.75 |